Calculated bonds broken and formed (gas phase, 298.15 K, bond dissociation enthalpies in kJ/mol, from a machine-learned potential, ±2 kJ/mol)

CCC1CCC(=O)C(C2CC2)C1 + hydrogen sulfide, S -> CCC1CCC(=O)C(S)C1 + cyclopropane, C1CC1: ΔH 25.7 kJ/mol
  broken: C-C in CCC1CCC(=O)C(C2CC2)C1 375.3, S-H in hydrogen sulfide, S 380.5
  formed: C-S in CCC1CCC(=O)C(S)C1 275.4, C-H in cyclopropane, C1CC1 454.7

C=CCC(C=C)NC=C + hydrogen bromide, Br -> C=CBr + C=CCC(N)C=C: ΔH 26.8 kJ/mol
  broken: C-N in C=CCC(C=C)NC=C 422.0, Br-H in hydrogen bromide, Br 364.7
  formed: C-Br in C=CBr 333.9, N-H in C=CCC(N)C=C 426.0